Computed forces (hartree/bohr, ±0.00018) and positions (bohr), a distorted molecule. Atoms in the order of the SMILES, hydrogens last

## COC/C=C/N=[N+]=[N-]

Energy above the relaxed shape: 0.1461 hartree

15
forces, positions
C -0.0351 -0.0649 -0.0106 -1.987 -4.082 1.357
O -0.0554 -0.0407 0.0383 -0.651 -1.987 0.221
C 0.0621 0.0621 0.0321 -1.722 0.093 1.456
C -0.0690 -0.0114 0.0252 0.038 2.360 0.504
C -0.0408 0.0440 0.0428 1.824 1.858 -1.253
N 0.0822 -0.0187 -0.0965 2.857 4.211 -1.922
N 0.0773 -0.0026 -0.0493 4.467 3.843 -3.939
N -0.1254 0.0178 0.1168 6.173 3.644 -5.580
H -0.0103 0.0200 -0.0727 -1.692 -4.441 3.741
H 0.0714 0.0175 0.0308 -4.433 -4.239 0.644
H -0.0005 0.0315 0.0213 -1.363 -5.911 0.331
H -0.0358 0.0014 -0.0551 -1.047 -0.041 3.733
H 0.0353 -0.0157 0.0114 -3.828 0.548 1.045
H 0.0323 -0.0421 -0.0244 -0.761 4.332 1.247
H 0.0117 0.0018 -0.0102 2.159 -0.046 -1.854